Electron affinities of radicals, calculated (isolated molecules, 298.15 K, machine-learned potential, ±2 kJ/mol):

{"radical": "C#Cc1cccc(NC(=O)[CH]N)c1", "anion": "C#Cc1cccc(NC(=O)[CH-]N)c1", "electron_affinity_kj_per_mol": 137}
{"radical": "C#Cc1cccc(NC(=O)[CH]O)c1", "anion": "C#Cc1cccc(NC(=O)[CH-]O)c1", "electron_affinity_kj_per_mol": 148}
{"radical": "C#Cc1cccc(NC(=O)[CH]OC)c1", "anion": "C#Cc1cccc(NC(=O)[CH-]OC)c1", "electron_affinity_kj_per_mol": 155}
{"radical": "C#Cc1cccc(NC(=O)[CH]N(C)C)c1", "anion": "C#Cc1cccc(NC(=O)[CH-]N(C)C)c1", "electron_affinity_kj_per_mol": 157}
{"radical": "C#Cc1cccc(NC(=O)[CH]C=C)c1", "anion": "C#Cc1cccc(NC(=O)[CH-]C=C)c1", "electron_affinity_kj_per_mol": 190}
{"radical": "C#Cc1cccc(NC(=O)[CH]CN)c1", "anion": "C#Cc1cccc(NC(=O)[CH-]CN)c1", "electron_affinity_kj_per_mol": 198}
{"radical": "C#Cc1cccc(NC(=O)CS([CH2])(=O)=O)c1", "anion": "C#Cc1cccc(NC(=O)CS([CH2-])(=O)=O)c1", "electron_affinity_kj_per_mol": 281}
{"radical": "C#Cc1cccc([N]C(=O)CN(C)C)c1", "anion": "C#Cc1cccc([N-]C(=O)CN(C)C)c1", "electron_affinity_kj_per_mol": 286}
{"radical": "C#Cc1cccc([N]C(=O)CC=C)c1", "anion": "C#Cc1cccc([N-]C(=O)CC=C)c1", "electron_affinity_kj_per_mol": 287}
{"radical": "C#Cc1cccc([N]C(=O)CCN)c1", "anion": "C#Cc1cccc([N-]C(=O)CCN)c1", "electron_affinity_kj_per_mol": 289}
{"radical": "C#Cc1cccc([N]C(=O)CN)c1", "anion": "C#Cc1cccc([N-]C(=O)CN)c1", "electron_affinity_kj_per_mol": 290}
{"radical": "C#Cc1cccc([N]C(=O)COC)c1", "anion": "C#Cc1cccc([N-]C(=O)COC)c1", "electron_affinity_kj_per_mol": 294}
{"radical": "[C]#Cc1cccc(NC(=O)CCN)c1", "anion": "[C-]#Cc1cccc(NC(=O)CCN)c1", "electron_affinity_kj_per_mol": 310}
{"radical": "[C]#Cc1cccc(NC(=O)CN)c1", "anion": "[C-]#Cc1cccc(NC(=O)CN)c1", "electron_affinity_kj_per_mol": 311}
{"radical": "C#Cc1cccc([N]C(=O)CO)c1", "anion": "C#Cc1cccc([N-]C(=O)CO)c1", "electron_affinity_kj_per_mol": 312}
{"radical": "[C]#Cc1cccc(NC(=O)CN(C)C)c1", "anion": "[C-]#Cc1cccc(NC(=O)CN(C)C)c1", "electron_affinity_kj_per_mol": 313}
{"radical": "C#Cc1cccc([N]C(=O)CC=O)c1", "anion": "C#Cc1cccc([N-]C(=O)CC=O)c1", "electron_affinity_kj_per_mol": 315}
{"radical": "[C]#Cc1cccc(NC(=O)COC)c1", "anion": "[C-]#Cc1cccc(NC(=O)COC)c1", "electron_affinity_kj_per_mol": 317}
{"radical": "[C]#Cc1cccc(NC(=O)CC=C)c1", "anion": "[C-]#Cc1cccc(NC(=O)CC=C)c1", "electron_affinity_kj_per_mol": 318}
{"radical": "C#Cc1cccc(NC(=O)[CH]C=O)c1", "anion": "C#Cc1cccc(NC(=O)[CH-]C=O)c1", "electron_affinity_kj_per_mol": 318}
{"radical": "[C]#Cc1cccc(NC(=O)CC=O)c1", "anion": "[C-]#Cc1cccc(NC(=O)CC=O)c1", "electron_affinity_kj_per_mol": 324}
{"radical": "C#Cc1cccc(NC(=O)[CH]S(C)(=O)=O)c1", "anion": "C#Cc1cccc(NC(=O)[CH-]S(C)(=O)=O)c1", "electron_affinity_kj_per_mol": 327}
{"radical": "C#Cc1cccc([N]C(=O)CS(C)(=O)=O)c1", "anion": "C#Cc1cccc([N-]C(=O)CS(C)(=O)=O)c1", "electron_affinity_kj_per_mol": 328}
{"radical": "[C]#Cc1cccc(NC(=O)CS(C)(=O)=O)c1", "anion": "[C-]#Cc1cccc(NC(=O)CS(C)(=O)=O)c1", "electron_affinity_kj_per_mol": 330}
{"radical": "[C]#Cc1cccc(NC(=O)CO)c1", "anion": "[C-]#Cc1cccc(NC(=O)CO)c1", "electron_affinity_kj_per_mol": 331}